A molecule relaxed and distorted, calculated positions (Å). Atoms in the order of the SMILES, hydrogens last

FC[C@@H]1[C@@H]2[C@H](CCl)[C@H]12

Relaxed:
atom x y z
F1 1.34 1.71 -1.17
C2 1.64 0.59 -0.41
C3 0.80 -0.59 -0.84
C4 -0.68 -0.57 -1.04
C5 -1.17 -0.36 0.36
C6 -1.04 0.97 1.07
Cl7 -0.46 0.76 2.75
C8 -0.07 -1.34 0.11
H9 2.69 0.37 -0.57
H10 1.50 0.84 0.64
H11 1.30 -1.22 -1.57
H12 -1.22 -0.97 -1.88
H13 -2.12 -0.85 0.58
H14 -0.36 1.65 0.57
H15 -2.02 1.44 1.14
H16 -0.12 -2.41 0.27

1.48 eV higher:
atom x y z
F1 1.34 1.71 -1.17
C2 1.64 0.59 -0.41
C3 0.80 -0.59 -0.84
C4 -0.58 -0.50 -0.87
C5 -1.17 -0.36 0.36
C6 -1.04 0.97 1.07
Cl7 -0.46 0.76 2.75
C8 -0.07 -1.34 0.11
H9 2.69 0.37 -0.57
H10 1.50 0.84 0.64
H11 1.30 -1.22 -1.57
H12 -1.22 -0.97 -1.88
H13 -2.12 -0.85 0.58
H14 -0.36 1.65 0.57
H15 -2.02 1.44 1.14
H16 -0.12 -2.41 0.27